## Computed electron affinities of radicals (isolated molecules, 298.15 K, ±0.5 kcal/mol)

radical	anion	electron affinity (kcal/mol)
[NH]c1c(S)c[nH]c1O	[NH-]c1c(S)c[nH]c1O	21.3
Nc1ccc(N[O])cn1	Nc1ccc(N[O-])cn1	22.9
Nc1cccc(N[O])c1	Nc1cccc(N[O-])c1	23.7
Nc1ccc(N[O])nc1	Nc1ccc(N[O-])nc1	24.6
Nc1ccc([N]O)cn1	Nc1ccc([N-]O)cn1	27.5
Nc1c(S)c[nH]c1[O]	Nc1c(S)c[nH]c1[O-]	29.3
Nc1cccc([N]O)c1	Nc1cccc([N-]O)c1	30.0
[NH]c1c[nH]nc1F	[NH-]c1c[nH]nc1F	30.8
Nc1ccnc(N[O])n1	Nc1ccnc(N[O-])n1	30.9
[NH]c1c[nH]nn1	[NH-]c1c[nH]nn1	33.5
Nc1ccc([N]O)nc1	Nc1ccc([N-]O)nc1	34.1
[NH]c1cccn1C=O	[NH-]c1cccn1C=O	37.6
[NH]c1cccc(NO)c1	[NH-]c1cccc(NO)c1	38.9
NC1=C(O)[N]C=C1S	Nc1c(S)c[n-]c1O	39.5
Nc1c([S])c[nH]c1O	Nc1c([S-])c[nH]c1O	42.5
[NH]c1ccc(NO)nc1	[NH-]c1ccc(NO)nc1	43.1
[NH]c1ccnn1B(O)O	[NH-]c1ccnn1B(O)O	43.4
Nc1ccnc([N]O)n1	Nc1ccnc([N-]O)n1	44.9
[NH]c1cccc(F)c1O	[NH-]c1cccc(F)c1O	46.2
[NH]c1ccc(NO)cn1	[NH-]c1ccc(NO)cn1	47.1
[NH]c1ccc(S)c(S)c1	[NH-]c1ccc(S)c(S)c1	48.1
Nc1cccc(F)c1[O]	Nc1cccc(F)c1[O-]	49.2
Nc1ccc([S])c(S)c1	Nc1ccc([S-])c(S)c1	54.8
NC1=C[N]N=C1F	Nc1c[n-]nc1F	55.7
Nc1ccc(S)c([S])c1	Nc1ccc(S)c([S-])c1	60.3
NC1=C[N]N=N1	Nc1c[n-]nn1	60.8
[NH]c1cc(O)ncn1	[NH-]c1cc(O)ncn1	61.6
[NH]c1ccnc(NO)n1	[NH-]c1ccnc(NO)n1	67.6
Nc1cc([O])ncn1	Nc1cc([O-])ncn1	75.0
Nc1ccnn1B([O])O	Nc1ccnn1B([O-])O	92.9